# Deprotonation enthalpies of N=C(O)CC1CC1 (computed, gas phase, 298.15 K, ±1.8 kJ/mol)

| ion formed | atom | deprotonation enthalpy (kJ/mol) |
| --- | --- | --- |
| N=C([O-])CC1CC1 | O | 1464.2 |